Vibrations, calculated (gas phase, harmonic)

**C=COC[C@@H](O)[C@H]1OSC[C@@H]1CO, C8H14O4S**

Harmonic vibrations (cm^-1): 38, 49, 61, 80, 141, 156, 184, 204, 211, 248, 283, 317, 330, 390, 419, 462, 491, 557, 573, 617, 662, 700, 712, 753, 789, 844, 852, 911, 921, 969, 987, 1001, 1020, 1042, 1049, 1089, 1102, 1118, 1123, 1158, 1178, 1228, 1239, 1244, 1263, 1290, 1309, 1315, 1337, 1355, 1385, 1400, 1404, 1420, 1443, 1451, 1471, 1497, 1509, 1511, 1685, 2980, 2999, 3037, 3058, 3062, 3085, 3087, 3109, 3126, 3183, 3212, 3278, 3713, 3782
Zero-point energy: 587.7 kJ/mol
Entropy at 298.15 K (vibrations below 60 cm^-1 counted as 60): 489.2 J/(mol K)
Rotational constants (GHz): 0.952, 0.469, 0.339

**C=COC[C@@H]1[C@@H](B(O)O)SC[C@H]1NC, C8H16BNO3S**

Harmonic vibrations (cm^-1): 36, 58, 76, 80, 86, 122, 133, 172, 200, 212, 232, 238, 276, 307, 357, 379, 429, 459, 482, 524, 534, 617, 644, 673, 711, 734, 766, 774, 786, 845, 858, 890, 934, 963, 987, 1000, 1013, 1031, 1073, 1080, 1114, 1123, 1133, 1153, 1158, 1172, 1187, 1204, 1222, 1237, 1248, 1283, 1306, 1351, 1357, 1370, 1377, 1383, 1421, 1450, 1461, 1468, 1484, 1495, 1504, 1524, 1529, 1684, 2994, 3004, 3013, 3025, 3039, 3041, 3081, 3087, 3125, 3128, 3184, 3211, 3279, 3508, 3755, 3764
Zero-point energy: 660.4 kJ/mol
Entropy at 298.15 K (vibrations below 60 cm^-1 counted as 60): 520.3 J/(mol K)
Rotational constants (GHz): 0.604, 0.510, 0.310

**C=COCC[C@@H](S)N(COC)c1nnc2c[nH]cc2n1, C12H17N5O2S**

Harmonic vibrations (cm^-1): 9, 29, 37, 53, 58, 66, 91, 111, 116, 132, 166, 185, 209, 216, 222, 254, 264, 282, 325, 349, 363, 388, 420, 454, 481, 490, 562, 591, 601, 614, 641, 644, 651, 712, 720, 744, 762, 778, 815, 821, 828, 840, 895, 909, 934, 966, 986, 987, 991, 1009, 1050, 1072, 1102, 1114, 1134, 1140, 1142, 1186, 1218, 1229, 1235, 1244, 1255, 1256, 1270, 1298, 1317, 1345, 1354, 1368, 1378, 1396, 1416, 1444, 1451, 1454, 1463, 1474, 1484, 1493, 1501, 1511, 1522, 1525, 1548, 1581, 1623, 1680, 2704, 2997, 3026, 3027, 3058, 3059, 3087, 3100, 3113, 3145, 3161, 3180, 3204, 3275, 3284, 3288, 3670
Zero-point energy: 774.1 kJ/mol
Entropy at 298.15 K (vibrations below 60 cm^-1 counted as 60): 614.6 J/(mol K)
Rotational constants (GHz): 0.365, 0.231, 0.203

**C=COCCCC(C)(C)c1nnc[nH]1, C10H17N3O**

Harmonic vibrations (cm^-1): 50, 51, 68, 89, 134, 160, 169, 222, 226, 247, 256, 284, 298, 332, 345, 365, 438, 461, 542, 595, 620, 655, 711, 713, 767, 778, 836, 846, 861, 904, 928, 963, 970, 984, 986, 1013, 1016, 1025, 1040, 1064, 1096, 1111, 1150, 1178, 1195, 1225, 1236, 1257, 1274, 1287, 1328, 1342, 1356, 1396, 1401, 1406, 1419, 1425, 1441, 1452, 1485, 1494, 1499, 1506, 1508, 1517, 1523, 1530, 1582, 1684, 3020, 3029, 3032, 3037, 3050, 3069, 3076, 3101, 3106, 3112, 3129, 3138, 3184, 3208, 3272, 3278, 3554
Zero-point energy: 704.1 kJ/mol
Entropy at 298.15 K (vibrations below 60 cm^-1 counted as 60): 497.6 J/(mol K)
Rotational constants (GHz): 1.045, 0.443, 0.350

**C=COCCCS(=O)(=O)c1ccc(S(N)(=O)=O)cn1, C10H14N2O5S2**

Harmonic vibrations (cm^-1): 14, 18, 31, 43, 58, 69, 95, 121, 141, 166, 190, 210, 212, 220, 239, 260, 287, 335, 356, 389, 396, 403, 425, 444, 458, 490, 531, 551, 558, 582, 617, 627, 640, 713, 752, 765, 781, 815, 836, 875, 896, 906, 936, 965, 992, 998, 1010, 1039, 1053, 1085, 1096, 1109, 1123, 1135, 1150, 1185, 1204, 1209, 1245, 1256, 1276, 1300, 1312, 1324, 1355, 1375, 1393, 1399, 1421, 1425, 1450, 1453, 1487, 1490, 1524, 1589, 1610, 1617, 1681, 3011, 3052, 3063, 3074, 3113, 3139, 3183, 3199, 3211, 3211, 3226, 3276, 3545, 3664
Zero-point energy: 656.5 kJ/mol
Entropy at 298.15 K (vibrations below 60 cm^-1 counted as 60): 605.4 J/(mol K)
Rotational constants (GHz): 0.541, 0.135, 0.117

**C=COCCc1[nH]cc(S)c1C=C, C10H13NOS**

Harmonic vibrations (cm^-1): 32, 54, 96, 107, 117, 154, 184, 191, 203, 236, 252, 266, 324, 341, 434, 471, 512, 584, 606, 634, 672, 691, 706, 717, 758, 775, 843, 849, 918, 954, 960, 987, 995, 1000, 1026, 1041, 1050, 1107, 1111, 1206, 1232, 1238, 1252, 1280, 1312, 1330, 1353, 1370, 1402, 1418, 1450, 1455, 1479, 1503, 1521, 1534, 1615, 1678, 1682, 2676, 3022, 3034, 3074, 3096, 3148, 3156, 3185, 3209, 3240, 3274, 3279, 3651
Zero-point energy: 552.2 kJ/mol
Entropy at 298.15 K (vibrations below 60 cm^-1 counted as 60): 488.2 J/(mol K)
Rotational constants (GHz): 1.316, 0.350, 0.291